Interaction energies, computed (gas phase, molecules kept rigid in the shapes that they have in contact, zero with the same shapes far apart, from a machine-learned potential, ±0.1 kcal/mol)

ClC/N=C/Br and pyridine (c1ccncc1), Cl···C:

distance (Å): energy (kcal/mol)
3.41: -4.6
3.61: -6.1
3.81: -6.5
4.01: -6.3
4.21: -5.7
4.51: -4.8
4.81: -3.8
5.31: -2.5
5.81: -1.7
6.81: -0.8
7.81: -0.4
9.81: -0.2

CC(C)C[SiH2]F and ammonia (N), Si···N:

2.38: -3.6
2.58: -5.4
2.78: -5.8
2.98: -5.6
3.18: -5.0
3.48: -4.0
3.78: -3.1
4.28: -1.9
4.78: -1.2
5.78: -0.5
6.78: -0.2
8.78: -0.1

OC/C=C/CCl and formamide (NC=O), H···O:

1.47: -5.1
1.67: -9.8
1.87: -10.8
2.07: -10.3
2.27: -9.2
2.57: -7.4
2.87: -5.9
3.37: -4.0
3.87: -2.8
4.87: -1.4
5.87: -0.7
7.87: -0.3

C#CCCCF and benzene (c1ccccc1), C···C:

3.16: -1.6
3.36: -3.3
3.56: -3.7
3.76: -3.5
3.96: -3.0
4.26: -2.3
4.56: -1.7
5.06: -1.1
5.56: -0.6
6.56: -0.3
7.56: -0.1
9.56: 0.0

O[C@@H](Cl)CS and methanol (CO), H···O:

1.38: -2.4
1.58: -8.4
1.78: -9.6
1.98: -9.0
2.18: -7.7
2.48: -5.8
2.78: -4.3
3.28: -2.6
3.78: -1.6
4.78: -0.7
5.78: -0.4
7.78: -0.2

C[C@@](N)(O)CF and acetic acid (CC(=O)O), N···H:

1.41: -3.8
1.61: -10.7
1.81: -12.2
2.01: -11.4
2.21: -9.8
2.51: -7.3
2.81: -5.2
3.31: -2.9
3.81: -1.7
4.81: -0.6
5.81: -0.2
7.81: -0.1